Bond strengths (calculated, isolated molecules, 298.15 K, ±2 kJ/mol)

c1ccc(-c2ccc(C3CC3)s2)cc1:

| bond | radicals formed | bond dissociation enthalpy (kJ/mol) |
| --- | --- | --- |
| C-C | phenyl radical ([c]1ccccc1) + [c]1ccc(C2CC2)s1 | 515 |
| C-C | [c]1ccc(-c2ccccc2)s1 + [CH]1CC1 | 490 |
| C-H | [c]1ccc(-c2ccc(C3CC3)s2)cc1 + hydrogen atom ([H]) | 473 |
| C-H | [c]1cccc(-c2ccc(C3CC3)s2)c1 + hydrogen atom ([H]) | 471 |
| C-H | [c]1ccccc1-c1ccc(C2CC2)s1 + hydrogen atom ([H]) | 471 |
| C-H | [c]1cc(C2CC2)sc1-c1ccccc1 + hydrogen atom ([H]) | 480 |
| C-H | [c]1cc(-c2ccccc2)sc1C1CC1 + hydrogen atom ([H]) | 482 |
| C-H | c1ccc(-c2ccc([C]3CC3)s2)cc1 + hydrogen atom ([H]) | 389 |
| C-H | [CH]1CC1c1ccc(-c2ccccc2)s1 + hydrogen atom ([H]) | 453 |

c1ccc(Cc2ccc(C3CC3)s2)cc1:

| bond | radicals formed | bond dissociation enthalpy (kJ/mol) |
| --- | --- | --- |
| C-C | phenyl radical ([c]1ccccc1) + [CH2]c1ccc(C2CC2)s1 | 366 |
| C-C | benzyl radical ([CH2]c1ccccc1) + [c]1ccc(C2CC2)s1 | 399 |
| C-C | [c]1ccc(Cc2ccccc2)s1 + [CH]1CC1 | 489 |
| C-H | [c]1ccc(Cc2ccc(C3CC3)s2)cc1 + hydrogen atom ([H]) | 472 |
| C-H | [c]1cccc(Cc2ccc(C3CC3)s2)c1 + hydrogen atom ([H]) | 470 |
| C-H | [c]1ccccc1Cc1ccc(C2CC2)s1 + hydrogen atom ([H]) | 471 |
| C-H | [CH](c1ccccc1)c1ccc(C2CC2)s1 + hydrogen atom ([H]) | 329 |
| C-H | [c]1cc(C2CC2)sc1Cc1ccccc1 + hydrogen atom ([H]) | 481 |
| C-H | [c]1cc(Cc2ccccc2)sc1C1CC1 + hydrogen atom ([H]) | 482 |
| C-H | c1ccc(Cc2ccc([C]3CC3)s2)cc1 + hydrogen atom ([H]) | 395 |
| C-H | [CH]1CC1c1ccc(Cc2ccccc2)s1 + hydrogen atom ([H]) | 456 |

c1ccc(Oc2ccc(-c3ccncc3)s2)cc1:

| bond | radicals formed | bond dissociation enthalpy (kJ/mol) |
| --- | --- | --- |
| C-O | phenyl radical ([c]1ccccc1) + [O]c1ccc(-c2ccncc2)s1 | 264 |
| C-O | phenoxy radical ([O]c1ccccc1) + [c]1ccc(-c2ccncc2)s1 | 342 |
| C-C | [c]1ccc(Oc2ccccc2)s1 + [c]1ccncc1 | 513 |
| C-H | [c]1ccc(Oc2ccc(-c3ccncc3)s2)cc1 + hydrogen atom ([H]) | 476 |
| C-H | [c]1cccc(Oc2ccc(-c3ccncc3)s2)c1 + hydrogen atom ([H]) | 472 |
| C-H | [c]1ccccc1Oc1ccc(-c2ccncc2)s1 + hydrogen atom ([H]) | 481 |
| C-H | [c]1cc(-c2ccncc2)sc1Oc1ccccc1 + hydrogen atom ([H]) | 491 |
| C-H | [c]1cc(Oc2ccccc2)sc1-c1ccncc1 + hydrogen atom ([H]) | 481 |
| C-H | [c]1cnccc1-c1ccc(Oc2ccccc2)s1 + hydrogen atom ([H]) | 473 |
| C-H | [c]1cc(-c2ccc(Oc3ccccc3)s2)ccn1 + hydrogen atom ([H]) | 450 |

thiophene (c1ccsc1):

| bond | radicals formed | bond dissociation enthalpy (kJ/mol) |
| --- | --- | --- |
| C-H | [c]1ccsc1 + hydrogen atom ([H]) | 483 |
| C-H | [c]1cccs1 + hydrogen atom ([H]) | 493 |

2-(4-pyridyl)thiophene (c1csc(-c2ccncc2)c1):

| bond | radicals formed | bond dissociation enthalpy (kJ/mol) |
| --- | --- | --- |
| C-C | [c]1cccs1 + [c]1ccncc1 | 514 |
| C-H | [c]1csc(-c2ccncc2)c1 + hydrogen atom ([H]) | 484 |
| C-H | [c]1ccc(-c2ccncc2)s1 + hydrogen atom ([H]) | 492 |
| C-H | [c]1cnccc1-c1cccs1 + hydrogen atom ([H]) | 473 |
| C-H | [c]1cc(-c2cccs2)ccn1 + hydrogen atom ([H]) | 449 |
| C-H | [c]1ccsc1-c1ccncc1 + hydrogen atom ([H]) | 481 |

Brc1ccncn1:

| bond | radicals formed | bond dissociation enthalpy (kJ/mol) |
| --- | --- | --- |
| C-Br | bromine atom ([Br]) + [c]1ccncn1 | 320 |
| C-H | Brc1[c]cncn1 + hydrogen atom ([H]) | 483 |
| C-H | Brc1c[c]ncn1 + hydrogen atom ([H]) | 449 |
| C-H | Brc1ccn[c]n1 + hydrogen atom ([H]) | 458 |

C#CCc1ccnc(C(=C)C)n1:

| bond | radicals formed | bond dissociation enthalpy (kJ/mol) |
| --- | --- | --- |
| C-C | [C]#C + [CH2]c1ccnc(C(=C)C)n1 | 480 |
| C-C | C#C[CH2] + C=C(C)c1n[c]ccn1 | 366 |
| C-C | C#CCc1ccn[c]n1 + C=[C]C | 470 |
| C-C | C#CCc1ccnc([C]=C)n1 + methyl radical ([CH3]) | 432 |
| C-H | [C]#CCc1ccnc(C(=C)C)n1 + hydrogen atom ([H]) | 559 |
| C-H | C#C[CH]c1ccnc(C(=C)C)n1 + hydrogen atom ([H]) | 342 |
| C-H | C#CCc1[c]cnc(C(=C)C)n1 + hydrogen atom ([H]) | 483 |
| C-H | C#CCc1c[c]nc(C(=C)C)n1 + hydrogen atom ([H]) | 444 |
| C-H | [CH]=C(C)c1nccc(CC#C)n1 + hydrogen atom ([H]) | 471 |
| C-H | C#CCc1ccnc(C([CH2])=C)n1 + hydrogen atom ([H]) | 372 |

C#CCc1ccnc([N+](=O)[O-])n1:

| bond | radicals formed | bond dissociation enthalpy (kJ/mol) |
| --- | --- | --- |
| C-C | [C]#C + [CH2]c1ccnc([N+](=O)[O-])n1 | 482 |
| C-C | C#C[CH2] + O=[N+]([O-])c1n[c]ccn1 | 379 |
| C-H | [C]#CCc1ccnc([N+](=O)[O-])n1 + hydrogen atom ([H]) | 560 |
| C-H | C#C[CH]c1ccnc([N+](=O)[O-])n1 + hydrogen atom ([H]) | 342 |
| C-H | C#CCc1[c]cnc([N+](=O)[O-])n1 + hydrogen atom ([H]) | 487 |
| C-H | C#CCc1c[c]nc([N+](=O)[O-])n1 + hydrogen atom ([H]) | 457 |
| C-N | C#CCc1ccn[c]n1 + O=[N+][O-] | 269 |